**Bond dissociation enthalpy by substituent, computed (isolated molecules, 298.15 K, ±0.02 eV)**

| substituent | molecule | product | bond dissociation enthalpy (eV) |
| --- | --- | --- | --- |
| carboxy | COC(=O)CC(C)(C)C(=O)O | [CH2]C(=O)OC + C[C](C)C(=O)O | 3.293 |
| carbamoyl | COC(=O)CC(C)(C)C(N)=O | [CH2]C(=O)OC + C[C](C)C(N)=O | 3.384 |
| methylthio | COC(=O)CC(C)(C)SC | [CH2]C(=O)OC + CS[C](C)C | 3.404 |
| acetamido | COC(=O)CC(C)(C)NC(C)=O | [CH2]C(=O)OC + C[C](C)NC(C)=O | 3.560 |
| methylsulfonyl | COC(=O)CC(C)(C)S(C)(=O)=O | [CH2]C(=O)OC + C[C](C)S(C)(=O)=O | 3.578 |
| benzyl | COC(=O)CC(C)(C)Cc1ccccc1 | [CH2]C(=O)OC + C[C](C)Cc1ccccc1 | 3.631 |
| aminomethyl | COC(=O)CC(C)(C)CN | [CH2]C(=O)OC + C[C](C)CN | 3.687 |
| hydroxymethyl | COC(=O)CC(C)(C)CO | [CH2]C(=O)OC + C[C](C)CO | 3.730 |